**Calculated enthalpies of isomers (isolated molecules, 298.15 K)**

C10H15NO2 (±0.2 kcal/mol):

isomer: ΔH relative to the lowest isomer listed (kcal/mol)
- C=C[C@@H](OC/C=C\C1CC1)C(N)=O: 1.2
- C=C[C@@H](OC/C=C/C1CC1)C(N)=O: 0.0

C16H26F3NO2S2 (±0.3 kcal/mol):

- CC[C@@H]1CCC[C@]1(/C=N/[C@@H]1CCC[C@H](S(C)(=O)=O)CS1)C(F)(F)F: 0.5
- CC[C@@H]1CCC[C@@]1(/C=N\[C@@H]1CCC[C@@H](S(C)(=O)=O)CS1)C(F)(F)F: 8.3
- CC[C@@H]1CCC[C@@]1(/C=N/[C@H]1CCC[C@H](S(C)(=O)=O)CS1)C(F)(F)F: 0.0
- CC[C@@H]1CCC[C@@]1(/C=N\[C@H]1CCC[C@H](S(C)(=O)=O)CS1)C(F)(F)F: 6.0

C5H13NO2S2 (±0.5 kcal/mol):

- CN(C)CSCS(C)(=O)=O: 15.4
- CC(C)CNS(=O)(=O)CS: 0.0
- CCCS(=O)(=O)NCSC: 3.1
- CS[C@@H](CN)CS(C)(=O)=O: 6.0

C7H11NO3S (±0.2 kcal/mol):

- CS(=O)(=O)/C=C/[C@@H]1C[C@@H]1C(N)=O: 1.9
- CS(=O)(=O)/C=C/[C@@H]1C[C@H]1C(N)=O: 0.0
- CS(=O)(=O)/C=C\[C@@H]1C[C@@H]1C(N)=O: 2.6
- CS(=O)(=O)/C=C\[C@@H]1C[C@H]1C(N)=O: 2.5

C8H10N2O6S2 (±0.8 kcal/mol):

- CS(=O)(=O)c1nc2c(o1)C[C@@H](C=O)[C@@H]2S(N)(=O)=O: 0.0
- CS(=O)(=O)c1cccc(S(=O)(=O)NC[N+](=O)[O-])c1: 35.7
- CS(=O)(=O)CNS(=O)(=O)c1cccc([N+](=O)[O-])c1: 37.2

C13H25NOSSi (±0.3 kcal/mol):

- CN1COC[C@@]23CCC[C@H]2CS[C@@]13[Si](C)(C)C: 5.7
- CN1COC[C@@]23CCC[C@H]2CS[C@]13[Si](C)(C)C: 47.1
- CN1COC[C@@]23CCC[C@@H]2CS[C@]13[Si](C)(C)C: 8.8
- CN1COC[C@@]23CCC[C@@H]2CS[C@@]13[Si](C)(C)C: 0.0

C5H7ClO3 (±0.19 kcal/mol):

- COC(=O)/C=C(\O)CCl: 0.0
- COC(=O)/C=C(/O)CCl: 6.9

C8H16BrNO2 (±0.2 kcal/mol):

- C[C@@H]([C@H]1CO[C@@](O)(Br)C1)N(C)C: 0.5
- C[C@@H]([C@@H]1CO[C@@](O)(Br)C1)N(C)C: 0.6
- C[C@@H]([C@@H]1CO[C@](O)(Br)C1)N(C)C: 0.8
- C[C@@H]([C@H]1CO[C@](O)(Br)C1)N(C)C: 0.0